Calculated forces (±0.014 nN), one bond to hydrogen stretched or pressed. Atoms in the order of the SMILES, hydrogens last

molecule	bond	relaxed length (pm)	length (pm)	force on H, away from its neighbour (nN)	energy above the relaxed shape (zJ)
CN(/C=C/c1cccs1)CCCO	C3–H17	108.4	141.0	-7.581	166
N#C[C@@](O)(Cc1ccc(C(F)(F)F)cc1)B(O)O	O18–H27	96.0	105.6	-5.790	31
OCC[C@@H](O)/C=C/Cc1ccccc1	C6–H22	108.6	141.2	-7.410	163
CCC/C(O)=C\OC(C)=O	C1–H11	108.9	119.9	-4.238	26
O=CC[C@@H](Cc1ccncc1)C(=O)O	C8–H22	108.2	99.5	6.207	25
CC(C)c1cc(CCO)n[nH]1	C1–H12	108.9	95.9	10.187	58